Conformers (calculated, isolated molecules, atoms numbered as in the SMILES, hydrogens last, ±0.1 kcal/mol)

**O=C/C=C\[C@@H]1C[C@@H]1Br**

conformer	shape	ΔE (kcal/mol)
1	O1-C2-C3-C4 4°; C3-C4-C5-C6 -139°	0.00
2	O1-C2-C3-C4 -179°; C3-C4-C5-C6 -65°	1.71

**O=C/C=C/[C@@H]1C[C@@H]1c1ccc(Cl)cc1**

conformer	shape	ΔE (kcal/mol)
1	O1-C2-C3-C4 180°; C3-C4-C5-C6 -147°; C6-C7-C8-C9 40°	0.00
2	O1-C2-C3-C4 179°; C3-C4-C5-C6 -1°; C6-C7-C8-C9 -163°	1.65
3	O1-C2-C3-C4 -180°; C3-C4-C5-C6 6°; C6-C7-C8-C9 27°	1.67
4	O1-C2-C3-C4 -1°; C3-C4-C5-C6 -147°; C6-C7-C8-C9 -142°	2.25
5	O1-C2-C3-C4 0°; C3-C4-C5-C6 19°; C6-C7-C8-C9 40°	3.55

**O=C/C=C/[C@@H]1C[C@H]1c1ccc(Cl)cc1**

conformer	shape	ΔE (kcal/mol)
1	O1-C2-C3-C4 180°; C3-C4-C5-C6 -146°; C6-C7-C8-C9 -35°	0.00
2	O1-C2-C3-C4 -180°; C3-C4-C5-C6 -146°; C6-C7-C8-C9 129°	0.09
3	O1-C2-C3-C4 -179°; C3-C4-C5-C6 19°; C6-C7-C8-C9 -151°	0.43
4	O1-C2-C3-C4 -180°; C3-C4-C5-C6 28°; C6-C7-C8-C9 139°	1.30